**Enthalpies of homolysis, computed (gas phase, 298.15 K, ±2 kJ/mol)**

C=CC1CCC(S)CC1:

bond: radicals formed, enthalpy of homolysis (kJ/mol)
C-C: [CH]=C + SC1CC[CH]CC1, 418
C-S: C=CC1CC[CH]CC1 + [SH], 314
C-H: [CH]=CC1CCC(S)CC1 + [H], 465
C-H: C=[C]C1CCC(S)CC1 + [H], 452
C-H: C=C[C]1CCC(S)CC1 + [H], 352
C-H: C=CC1[CH]CC(S)CC1 + [H], 416
C-H: C=CC1C[CH]C(S)CC1 + [H], 415
C-H: C=CC1CC[C](S)CC1 + [H], 390
S-H: C=CC1CCC([S])CC1 + [H], 367

OCCCOCCl:

C-O: [OH] + [CH2]CCOCCl, 398
C-C: [CH2]O + [CH2]COCCl, 370
C-C: [CH2]CO + [CH2]OCCl, 376
C-O: [CH2]CCO + [O]CCl, 367
C-O: [O]CCCO + [CH2]Cl, 363
C-Cl: [CH2]OCCCO + [Cl], 349
O-H: [O]CCCOCCl + [H], 440
C-H: O[CH]CCOCCl + [H], 393
C-H: OC[CH]COCCl + [H], 423
C-H: OCC[CH]OCCl + [H], 406
C-H: OCCCO[CH]Cl + [H], 405

NC1CCN(C=O)CC1:

C-N: [NH2] + O=CN1CC[CH]CC1, 363
C-N: NC1CC[N]CC1 + [CH]=O, 399
N-H: [NH]C1CCN(C=O)CC1 + [H], 422
C-H: N[C]1CCN(C=O)CC1 + [H], 381
C-H: NC1[CH]CN(C=O)CC1 + [H], 423
C-H: NC1C[CH]N(C=O)CC1 + [H], 391
C-H: NC1CCN([C]=O)CC1 + [H], 394